**Geometry of C=C[C@H](CO)O/C=C\CCl, C7H11ClO2 (computed, isolated molecules, Å, at the energy minimum)**

21
C=C[C@H](CO)O/C=C\CCl
C -0.5595 -1.3701 1.7269
C 0.7338 -1.1327 1.5194
C 1.2707 -0.1816 0.4941
C 1.9113 1.0339 1.1369
O 2.5256 1.8683 0.1804
O 0.2480 0.3351 -0.3563
C -0.1701 -0.5100 -1.3353
C -1.3306 -0.3358 -1.9684
C -2.2880 0.7399 -1.6145
Cl -3.6921 0.0685 -0.6970
H -0.8750 -2.0592 2.4963
H -1.3283 -0.8935 1.1352
H 1.4843 -1.6296 2.1241
H 2.0240 -0.6787 -0.1277
H 1.1439 1.5674 1.7051
H 2.6900 0.7136 1.8263
H 1.8473 2.1116 -0.4546
H 0.5091 -1.3180 -1.5808
H -1.5922 -1.0311 -2.7516
H -1.8361 1.4844 -0.9692
H -2.7162 1.2175 -2.4894

Rotational constants (GHz): 1.762, 0.568, 0.497